Bond strengths of COC(=O)c1cccc(C(=O)NCCl)c1, calculated (gas phase, 298.15 K, from a machine-learned potential, ±3 kJ/mol)

bond	radicals formed	bond dissociation enthalpy (kJ/mol)
C-O	methyl radical ([CH3]) + [O]C(=O)c1cccc(C(=O)NCCl)c1	371.0
C-O	methoxy radical (C[O]) + O=[C]c1cccc(C(=O)NCCl)c1	424.2
C-C	CO[C]=O + O=C(NCCl)c1c[c]ccc1	452.6
C-C	COC(=O)c1c[c]ccc1 + O=[C]NCCl	429.0
C-N	COC(=O)c1cccc([C]=O)c1 + [NH]CCl	401.7
C-N	COC(=O)c1cccc(C([NH])=O)c1 + [CH2]Cl	391.2
C-Cl	[CH2]NC(=O)c1cccc(C(=O)OC)c1 + chlorine atom ([Cl])	323.5
C-H	[CH2]OC(=O)c1cccc(C(=O)NCCl)c1 + hydrogen atom ([H])	416.0
C-H	COC(=O)c1[c]ccc(C(=O)NCCl)c1 + hydrogen atom ([H])	477.3
C-H	COC(=O)c1c[c]cc(C(=O)NCCl)c1 + hydrogen atom ([H])	473.9
C-H	COC(=O)c1cc[c]c(C(=O)NCCl)c1 + hydrogen atom ([H])	466.1
N-H	COC(=O)c1cccc(C(=O)[N]CCl)c1 + hydrogen atom ([H])	456.7
C-H	COC(=O)c1cccc(C(=O)N[CH]Cl)c1 + hydrogen atom ([H])	394.7
C-H	COC(=O)c1[c]c(C(=O)NCCl)ccc1 + hydrogen atom ([H])	467.3